Geometry and vibrations (computed, isolated molecules, Å, at the energy minimum):

CS(=O)(=O)Cc1ccc(C(F)(F)F)cc1, C9H9F3O2S:

Frequencies (harmonic, cm-1): 10, 38, 42, 72, 117, 170, 201, 226, 235, 263, 328, 336, 374, 402, 410, 416, 460, 499, 530, 585, 604, 640, 644, 696, 749, 770, 792, 840, 855, 865, 911, 972, 978, 984, 996, 1039, 1092, 1124, 1150, 1180, 1182, 1210, 1211, 1229, 1287, 1335, 1351, 1352, 1358, 1381, 1446, 1455, 1462, 1463, 1560, 1629, 1669, 3062, 3067, 3133, 3168, 3176, 3181, 3203, 3212, 3217
Zero-point energy: 108.1 kcal/mol
Entropy at 298.15 K (vibrations below 60 cm^-1 counted as 60): 495.4 J/(mol K)
Rotational constants (GHz): 1.541, 0.225, 0.220

24
C9H9F3O2S
O 3.0202 1.0754 -0.0843
C -1.2080 1.5740 -0.4528
C -2.1472 0.5547 -0.5724
H 2.3762 -2.3711 -0.0983
H 1.4320 -1.0706 2.1800
C -0.7588 -0.8890 0.7497
C -0.0442 1.3589 0.2713
C 0.1912 0.1229 0.8753
F -4.4082 0.0353 -0.9655
H 3.4333 -1.4882 -1.2319
H -1.3867 2.5309 -0.9205
C -1.9279 -0.6780 0.0296
H 1.6863 -1.1168 -1.1874
H -2.6642 -1.4632 -0.0589
C 1.4594 -0.1300 1.6331
C -3.3789 0.7686 -1.4017
H -0.5886 -1.8471 1.2231
C 2.5486 -1.4242 -0.6029
H 1.6951 0.6736 2.3323
O 3.9974 -0.6479 1.4145
H 0.6953 2.1423 0.3532
F -3.1721 0.4251 -2.6817
F -3.7672 2.0468 -1.4004
S 2.9172 -0.1825 0.5965

CS(=O)(=O)Cc1ccc(Cl)cc1, C8H9ClO2S:

Frequencies (harmonic, cm-1): 38, 49, 77, 144, 196, 227, 247, 286, 314, 344, 368, 416, 432, 456, 495, 538, 641, 669, 702, 730, 787, 831, 843, 854, 907, 966, 972, 984, 987, 1037, 1119, 1122, 1149, 1182, 1201, 1228, 1287, 1311, 1339, 1352, 1379, 1439, 1453, 1462, 1462, 1532, 1620, 1648, 3062, 3066, 3132, 3168, 3176, 3178, 3201, 3214, 3218
Zero-point energy: 99.0 kcal/mol
Entropy at 298.15 K (vibrations below 60 cm^-1 counted as 60): 448.0 J/(mol K)
Rotational constants (GHz): 2.155, 0.319, 0.308

21
C8H9ClO2S
H -2.6446 -0.1617 2.2501
C -1.4933 2.0381 -0.0597
C -0.6516 -0.1539 1.4404
H -1.8294 2.8892 -0.6326
H 1.3583 -0.6393 -2.5208
H -0.1792 -1.1334 -1.7308
C 1.6330 -0.0579 0.3879
C 0.2383 0.4618 0.5592
H -0.3299 -1.0144 2.0096
O 3.0919 -1.9057 -0.7169
C -2.3616 1.4068 0.8191
S 1.7131 -1.6517 -0.4203
Cl -3.9816 1.9896 0.9799
H 0.4879 2.0478 -0.8659
O 0.9638 -2.5868 0.3679
C 0.8511 -1.4056 -1.9411
H 0.8962 -2.3621 -2.4567
C -0.1951 1.5577 -0.1842
C -1.9514 0.3138 1.5728
H 2.2544 0.6171 -0.1980
H 2.1295 -0.2493 1.3402

CS(=O)(=O)Cc1ccc(N)cc1, C8H11NO2S:

Frequencies (harmonic, cm-1): 39, 55, 81, 161, 198, 242, 257, 292, 312, 342, 348, 400, 417, 456, 499, 506, 552, 608, 650, 691, 733, 790, 795, 830, 843, 861, 903, 956, 971, 977, 984, 1035, 1089, 1142, 1151, 1180, 1203, 1231, 1289, 1312, 1341, 1350, 1361, 1373, 1450, 1461, 1462, 1475, 1561, 1632, 1658, 1676, 3061, 3062, 3127, 3166, 3167, 3176, 3177, 3184, 3201, 3573, 3678
Zero-point energy: 115.4 kcal/mol
Entropy at 298.15 K (vibrations below 60 cm^-1 counted as 60): 446.7 J/(mol K)
Rotational constants (GHz): 2.218, 0.429, 0.408

23
C8H11NO2S
H -0.1478 1.3579 -2.8499
C -1.7492 1.0236 -1.4577
H -2.4253 2.1266 -3.0219
H 0.9291 -0.1798 3.0577
C -0.4633 0.8184 -1.9664
C 0.9721 -1.6935 0.4909
H -3.5816 1.7937 -1.8719
C 0.4097 -0.0620 -1.3482
C -1.2538 -0.5528 0.3023
C -2.1350 0.3260 -0.3124
O 2.9948 -1.8355 2.1280
H 1.4058 -0.1964 -1.7463
H -1.5743 -1.0894 1.1867
N -2.6042 1.9517 -2.0476
H 2.3793 0.8382 2.8461
H -3.1264 0.4722 0.0961
C 0.0274 -0.7619 -0.2028
H 0.9983 1.0245 1.7252
H 0.4755 -2.2833 1.2597
S 2.3388 -0.8685 1.2958
H 1.4781 -2.3744 -0.1955
O 3.0877 -0.1638 0.2946
C 1.5643 0.3287 2.3375

CS(=O)(=O)Cc1ccc([N+](=O)[O-])cc1, C8H9NO4S:

Frequencies (harmonic, cm-1): 32, 45, 53, 78, 136, 191, 212, 242, 272, 295, 342, 354, 416, 419, 452, 486, 526, 536, 639, 652, 694, 709, 757, 796, 822, 852, 871, 876, 913, 972, 984, 986, 1000, 1036, 1118, 1134, 1148, 1183, 1201, 1228, 1285, 1334, 1344, 1352, 1383, 1386, 1445, 1455, 1462, 1463, 1536, 1588, 1650, 1655, 3061, 3068, 3134, 3167, 3176, 3185, 3209, 3235, 3236
Zero-point energy: 106.5 kcal/mol
Entropy at 298.15 K (vibrations below 60 cm^-1 counted as 60): 476.2 J/(mol K)
Rotational constants (GHz): 1.832, 0.278, 0.265

23
C8H9NO4S
H -2.0654 2.4106 -0.1904
C 0.8296 0.2150 1.1257
C -0.3770 1.1774 -0.7271
H 1.6412 -0.3942 1.5003
C 1.5956 -0.3091 -1.2012
C -0.0360 0.8261 2.0231
C 0.1899 -2.7152 -0.8816
O -0.2880 -1.0813 -2.8425
O -2.8754 2.9478 1.9890
N -1.9923 2.2463 2.4574
O 1.8689 -2.3153 -2.8283
H 0.0735 0.7110 3.0897
H -0.2592 -3.5448 -1.4227
C -1.0642 1.6033 1.5168
H 1.9501 0.3542 -1.9913
H 2.4578 -0.7414 -0.6968
H 1.0097 -3.0699 -0.2627
C 0.6671 0.3820 -0.2495
S 0.8233 -1.6344 -2.1253
H -0.5145 1.2943 -1.7921
O -1.8235 2.0358 3.6493
H -0.5604 -2.1925 -0.2955
C -1.2510 1.7943 0.1560

CS(=O)(=O)Cc1ccco1, C6H8O3S:

Frequencies (harmonic, cm-1): 35, 60, 87, 201, 236, 259, 301, 341, 356, 455, 514, 609, 641, 707, 736, 754, 790, 836, 884, 888, 902, 956, 973, 984, 1033, 1099, 1139, 1170, 1189, 1242, 1279, 1307, 1353, 1381, 1424, 1444, 1460, 1462, 1541, 1642, 3063, 3080, 3148, 3170, 3178, 3263, 3274, 3294
Zero-point energy: 86.0 kcal/mol
Entropy at 298.15 K (vibrations below 60 cm^-1 counted as 60): 408.4 J/(mol K)
Rotational constants (GHz): 2.790, 0.746, 0.706

18
C6H8O3S
H 0.5935 2.1109 2.9863
H -1.9506 -0.7260 -1.5510
C 0.4693 1.7724 1.9737
C -0.3960 2.2748 1.0606
H -1.1161 3.0710 1.0844
H 1.9810 -0.5205 -1.1701
C 0.6871 0.6660 0.0496
H -2.1622 -2.2641 -0.6676
H 1.9323 0.0717 1.7222
O -0.2833 1.6117 -0.1221
C 0.9350 -0.2238 -1.1027
O 0.5449 -2.4613 0.1954
S 0.0739 -1.7928 -0.9813
O 0.1773 -2.4289 -2.2614
C -1.6084 -1.3295 -0.7151
H -1.6860 -0.7900 0.2244
C 1.1762 0.7178 1.3135
H 0.6321 0.2405 -2.0387